Bonds broken and formed, computed (gas phase, 298.15 K, bond dissociation enthalpies in kcal/mol, machine-learned potential, ±0.6 kcal/mol)

N#CC(O)C(=O)OCc1ccccc1 + ammonia, N -> aniline, Nc1ccccc1 + COC(=O)C(O)C#N: ΔH 6.1 kcal/mol
  broken: C-C in N#CC(O)C(=O)OCc1ccccc1 103.6, N-H in ammonia, N 107.2
  formed: C-N in aniline, Nc1ccccc1 103.9, C-H in COC(=O)C(O)C#N 100.8

N#CCOC(=O)C(O)C#N + hydrogen peroxide, OO -> N#CCOC(=O)C(O)O + N#CO: ΔH -54.9 kcal/mol
  broken: C-C in N#CCOC(=O)C(O)C#N 96.6, O-O in hydrogen peroxide, OO 50.1
  formed: C-O in N#CCOC(=O)C(O)O 84.0, C-O in N#CO 117.6